A distorted molecule: calculated positions (bohr) and forces (hartree/bohr, ±0.00018); atoms in the order of the SMILES, hydrogens last

# CC(C)[C@@H]1C[C@H]1[N+](=O)[O-]

Energy above the relaxed shape: 0.0113 hartree

atom x y z Fx Fy Fz
C1 -1.208 -3.617 -0.136 -0.0330 -0.0069 0.0038
C2 -0.252 -1.286 -1.482 -0.0037 -0.0094 -0.0197
C3 -1.872 -0.657 -3.808 -0.0054 -0.0238 0.0094
C4 -0.203 0.884 0.244 -0.0018 0.0511 0.0256
C5 1.698 3.076 -0.132 -0.0207 -0.0330 0.0235
C6 1.964 1.194 2.083 -0.0175 0.0174 -0.0343
N7 1.496 2.077 4.577 -0.0390 0.0520 0.0057
O8 2.697 1.177 6.281 0.0109 -0.0120 0.0158
O9 -0.101 3.839 4.843 0.0220 -0.0297 -0.0048
H10 -3.203 -3.332 0.641 0.0254 -0.0006 -0.0113
H11 -0.044 -4.122 1.450 0.0067 -0.0013 0.0074
H12 -1.307 -5.258 -1.394 0.0011 0.0036 0.0008
H13 1.667 -1.630 -2.184 0.0002 -0.0011 0.0034
H14 -1.930 -2.304 -5.069 0.0018 0.0050 0.0011
H15 -1.130 0.927 -4.812 0.0029 0.0120 -0.0067
H16 -3.823 -0.319 -3.230 0.0010 0.0043 -0.0005
H17 -2.042 1.576 1.054 0.0196 -0.0111 -0.0099
H18 1.099 4.932 0.409 -0.0017 0.0042 -0.0001
H19 3.041 2.868 -1.612 0.0092 -0.0001 -0.0074
H20 3.440 -0.101 2.090 0.0218 -0.0205 -0.0018